Vibrations (computed, gas phase, harmonic)

**CC(C)(C)[C@@H](N)C(=O)NC[C@H]1CO1, C9H18N2O2**

Frequencies (harmonic, cm-1): 29, 44, 46, 79, 102, 169, 222, 231, 258, 264, 278, 293, 298, 322, 325, 372, 378, 388, 422, 456, 564, 619, 633, 666, 730, 782, 807, 836, 876, 905, 936, 953, 956, 957, 967, 1005, 1043, 1053, 1065, 1110, 1123, 1135, 1160, 1174, 1183, 1244, 1258, 1274, 1287, 1302, 1323, 1364, 1368, 1400, 1405, 1407, 1433, 1444, 1473, 1486, 1494, 1494, 1509, 1518, 1528, 1536, 1567, 1663, 1736, 3006, 3024, 3032, 3035, 3056, 3099, 3102, 3105, 3109, 3113, 3118, 3122, 3133, 3138, 3218, 3508, 3597, 3610
Zero-point energy: 717 kJ/mol
Entropy at 298.15 K (vibrations below 60 cm^-1 counted as 60): 500.0 J/(mol K)
Rotational constants (GHz): 1.674, 0.428, 0.405

**CC(C)(C)CCc1cccc(C#N)c1, C13H17N**

Frequencies (harmonic, cm-1): 16, 28, 71, 100, 141, 143, 194, 233, 240, 276, 279, 324, 338, 344, 385, 410, 415, 461, 461, 487, 560, 582, 628, 705, 730, 770, 772, 814, 910, 926, 934, 946, 950, 957, 960, 976, 1000, 1016, 1033, 1073, 1079, 1112, 1162, 1173, 1189, 1233, 1268, 1276, 1290, 1317, 1323, 1344, 1350, 1389, 1403, 1403, 1430, 1466, 1480, 1487, 1493, 1493, 1507, 1515, 1515, 1521, 1525, 1631, 1652, 2280, 3009, 3023, 3024, 3029, 3050, 3051, 3097, 3098, 3099, 3102, 3105, 3109, 3110, 3174, 3185, 3199, 3215
Zero-point energy: 703 kJ/mol
Entropy at 298.15 K (vibrations below 60 cm^-1 counted as 60): 495.1 J/(mol K)
Rotational constants (GHz): 1.369, 0.300, 0.267

**c1ccc(CNc2cccc(CNc3conn3)c2)nc1, C15H15N5O**

Frequencies (harmonic, cm-1): 14, 32, 39, 53, 65, 83, 126, 149, 173, 194, 229, 246, 289, 354, 362, 380, 409, 437, 457, 501, 506, 518, 539, 575, 628, 634, 640, 649, 663, 706, 711, 725, 757, 763, 768, 774, 791, 793, 847, 878, 889, 904, 943, 978, 983, 984, 1009, 1011, 1016, 1019, 1037, 1054, 1068, 1089, 1101, 1118, 1120, 1134, 1167, 1184, 1203, 1235, 1252, 1264, 1277, 1282, 1297, 1308, 1327, 1342, 1359, 1381, 1388, 1405, 1470, 1475, 1495, 1497, 1511, 1515, 1523, 1552, 1621, 1640, 1644, 1658, 1668, 2992, 3060, 3079, 3105, 3172, 3172, 3178, 3181, 3198, 3200, 3208, 3215, 3301, 3584, 3597
Zero-point energy: 754 kJ/mol
Entropy at 298.15 K (vibrations below 60 cm^-1 counted as 60): 557.7 J/(mol K)
Rotational constants (GHz): 0.388, 0.346, 0.227